## Tautomeric equilibria (computed, isolated molecules, 298.15 K, ±1.7 to 4 kJ/mol)

tautomer A	tautomer B	ΔH (A to B) (kJ/mol)	ΔG (A to B) (kJ/mol)
CC(C)=C1Nc2ccc(C)cc2N1	Cc1ccc2nc(C(C)C)[nH]c2c1	-87.4	-80.8
Cc1ccc2[nH]c(C(C)C)nc2c1	Cc1ccc2nc(C(C)C)[nH]c2c1	-0.9	-0.8
CC(C)(C)c1ccc(=O)[nH]n1	CC(C)(C)c1ccc(O)nn1	26.4	27.4
C=C(O)OCNCCO	CC(=O)OCNCCO	-111.2	-113.1
NC(=C(O)OCC(=O)O)C(F)(F)F	NC(C(=O)OCC(=O)O)C(F)(F)F	-95.0	-97.5
NC(C(=O)OC=C(O)O)C(F)(F)F	NC(C(=O)OCC(=O)O)C(F)(F)F	-104.2	-105.0
N=C(C(O)OCC(=O)O)C(F)(F)F	NC(C(=O)OCC(=O)O)C(F)(F)F	-94.5	-95.8
N=C(C(O)OC=C(O)O)C(F)(F)F	NC(C(=O)OCC(=O)O)C(F)(F)F	-200.9	-199.8
C=CC1=CN=CNC1=C	C=Cc1cncnc1C	-74.9	-76.5
C=c1ncncc1=CC	C=Cc1cncnc1C	-95.9	-97.6
C=CC1=CNC=NC1=C	C=Cc1cncnc1C	-82.4	-83.2
C#Cc1c[nH]c(=NS(=O)(=O)c2nnon2)c(B(O)O)n1	C#Cc1cnc(NS(=O)(=O)c2nnon2)c(B(O)O)n1	-19.2	-21.5
O=NCC1CNCC1COc1ccnc2nncnc12	ON=CC1CNCC1COc1ccnc2nncnc12	-71.5	-68.7
Cc1ccc(-c2ccccc2O)cc1	Cc1ccc(C2C=CC=CC2=O)cc1	95.4	93.4
Cc1ccc(C2=CC=CCC2=O)cc1	Cc1ccc(C2C=CC=CC2=O)cc1	14.7	16.1
CCc1cccc2c1=NC(=C(O)O)C=2	CCc1cccc2cc(C(=O)O)[nH]c12	-133.1	-134.3
CCc1cccc2c1=NC(C(=O)O)C=2	CCc1cccc2cc(C(=O)O)[nH]c12	-132.3	-132.0
CC(C)(C)Sc1cnc(F)c(C=C(O)O)n1	CC(C)(C)Sc1cnc(F)c(CC(=O)O)n1	-38.0	-41.8
CC(C)(C)SC1=CN=C(F)C(=CC(=O)O)N1	CC(C)(C)Sc1cnc(F)c(CC(=O)O)n1	-15.1	-18.3
NCc1cc(C(F)(F)F)[nH]n1	NCc1cc(C(F)(F)F)n[nH]1	-11.3	-10.0